Bonds broken and formed, calculated (isolated molecules, 298.15 K, bond dissociation enthalpies in kJ/mol, from a machine-learned potential, ±3 kJ/mol)

CN(C)c1cccc(C=CCC(N)=O)c1 + hydrogen chloride, Cl -> NC(=O)Cl + CC=Cc1cccc(N(C)C)c1
Broken: C-C in CN(C)c1cccc(C=CCC(N)=O)c1 289.1, Cl-H in hydrogen chloride, Cl 431.1
Formed: C-Cl in NC(=O)Cl 353.2, C-H in CC=Cc1cccc(N(C)C)c1 347.0
ΔH = 720.2 - 700.2 = 20.0 kJ/mol

CN(C)c1cccc(C=CCF)c1 + water, O -> CN(C)c1cccc(O)c1 + C=CCF
Broken: C-C in CN(C)c1cccc(C=CCF)c1 488.9, O-H in water, O 496.4
Formed: C-O in CN(C)c1cccc(O)c1 466.2, C-H in C=CCF 467.2
ΔH = 985.3 - 933.4 = 51.9 kJ/mol

COC(=O)CC=Cc1cccc(C(=O)O)c1 + hydrogen, [H][H] -> O=CCC=Cc1cccc(C(=O)O)c1 + methanol, CO
Broken: C-O in COC(=O)CC=Cc1cccc(C(=O)O)c1 419.5, H-H in hydrogen, [H][H] 435.4
Formed: C-H in O=CCC=Cc1cccc(C(=O)O)c1 373.0, O-H in methanol, CO 438.1
ΔH = 854.9 - 811.1 = 43.8 kJ/mol

COC(=O)CC=Cc1cccc(C2CC2)c1 + methane, C -> CCC(=O)OC + C=Cc1cccc(C2CC2)c1
Broken: C-C in COC(=O)CC=Cc1cccc(C2CC2)c1 405.4, C-H in methane, C 438.0
Formed: C-C in CCC(=O)OC 362.2, C-H in C=Cc1cccc(C2CC2)c1 463.9
ΔH = 843.4 - 826.1 = 17.3 kJ/mol